**Calculated enthalpies of isomers (isolated molecules, 298.15 K, from a machine-learned potential, ±1 kJ/mol)**

**C7H12N2O**

isomer,enthalpy above the lowest of these (kJ/mol)
CC/C(=N\CCC#N)OC,0
CC/C(=N/CCC#N)OC,13

**C18H18**

isomer,enthalpy above the lowest of these (kJ/mol)
C=C(/C=C/c1ccc(C)cc1)c1ccc(C)cc1,0
C=C(/C=C\c1ccc(C)cc1)c1ccc(C)cc1,12